Conformers (calculated, isolated molecules, atoms numbered as in the SMILES, hydrogens last, ±0.1 kcal/mol)

C=NOC(=O)CC(F)F:

conformer,shape,relative energy (kcal/mol)
1,C1-N2-O3-C4 -174°; N2-O3-C4-O5 4°; O3-C4-C6-C7 -150°; C4-C6-C7-F8 -171°,0.00
2,C1-N2-O3-C4 174°; N2-O3-C4-O5 -3°; O3-C4-C6-C7 143°; C4-C6-C7-F8 -69°,0.02
3,C1-N2-O3-C4 179°; N2-O3-C4-O5 -178°; O3-C4-C6-C7 173°; C4-C6-C7-F8 168°,0.02
4,C1-N2-O3-C4 -177°; N2-O3-C4-O5 178°; O3-C4-C6-C7 -73°; C4-C6-C7-F8 -57°,1.20

c1cnc2c(c1)[C@@H](OC[C@@H]1CCSC1)CCN2:

conformer,shape,relative energy (kcal/mol)
1,C5-C7-O8-C9 -66°; C7-O8-C9-C10 -175°; O8-C9-C10-C11 59°,0.00
2,C5-C7-O8-C9 -158°; C7-O8-C9-C10 -170°; O8-C9-C10-C11 -178°,0.49
3,C5-C7-O8-C9 -57°; C7-O8-C9-C10 100°; O8-C9-C10-C11 175°,0.75
4,C5-C7-O8-C9 -154°; C7-O8-C9-C10 177°; O8-C9-C10-C11 -54°,0.77
5,C5-C7-O8-C9 -157°; C7-O8-C9-C10 179°; O8-C9-C10-C11 60°,1.24

c1cnc2c(c1)[C@@H](OC[C@H]1CCSC1)CCN2:

conformer,shape,relative energy (kcal/mol)
1,C5-C7-O8-C9 -70°; C7-O8-C9-C10 179°; O8-C9-C10-C11 -60°,0.00
2,C5-C7-O8-C9 -157°; C7-O8-C9-C10 -177°; O8-C9-C10-C11 65°,1.06
3,C5-C7-O8-C9 -164°; C7-O8-C9-C10 170°; O8-C9-C10-C11 179°,1.06
4,C5-C7-O8-C9 -162°; C7-O8-C9-C10 174°; O8-C9-C10-C11 -176°,1.59
5,C5-C7-O8-C9 -148°; C7-O8-C9-C10 85°; O8-C9-C10-C11 62°,1.75

CS(=O)(=O)c1ccc([N+](=O)[O-])cc1CN:

conformer,shape,relative energy (kcal/mol)
1,C1-S2-C5-C6 103°; C7-C8-N9-O10 180°; C12-C13-C14-N15 93°; C13-C14-N15-H24 -53°; hydrogen bond N15-H···O4 2.22 Å,0.00
2,C1-S2-C5-C6 92°; C7-C8-N9-O10 178°; C12-C13-C14-N15 -122°; C13-C14-N15-H24 -112°,0.13
3,C1-S2-C5-C6 -100°; C7-C8-N9-O10 3°; C12-C13-C14-N15 4°; C13-C14-N15-H24 -80°,1.45
4,C1-S2-C5-C6 114°; C7-C8-N9-O10 -178°; C12-C13-C14-N15 -72°; C13-C14-N15-H24 65°,2.64
5,C1-S2-C5-C6 10°; C7-C8-N9-O10 -1°; C12-C13-C14-N15 -84°; C13-C14-N15-H24 -76°; hydrogen bond N15-H···O4 2.30 Å,2.65

CC[C@@H]1C[C@@H](Cl)OC1=O:

conformer,shape,relative energy (kcal/mol)
1,C1-C2-C3-C4 -66°,0.00
2,C1-C2-C3-C4 56°,0.40
3,C1-C2-C3-C4 -168°,0.57
4,C1-C2-C3-C4 56°,2.76
5,C1-C2-C3-C4 -73°,2.96

CC[C@@H]1C[C@H](Cl)OC1=O:

conformer,shape,relative energy (kcal/mol)
1,C1-C2-C3-C4 -70°,0.00
2,C1-C2-C3-C4 -177°,0.24
3,C1-C2-C3-C4 59°,1.12
4,C1-C2-C3-C4 57°,1.22
5,C1-C2-C3-C4 -169°,1.42